Bond strengths (calculated, isolated molecules, 298.15 K, machine-learned potential, ±2 kJ/mol)

COc1cc(C2CC2)ccn1:

{"bond": "C-H", "radicals_formed": "COc1[c]c(C2CC2)ccn1 + [H]", "bond_dissociation_enthalpy_kj_per_mol": 478.4}
{"bond": "C-H", "radicals_formed": "COc1cc(C2CC2)[c]cn1 + [H]", "bond_dissociation_enthalpy_kj_per_mol": 477.0}
{"bond": "C-C", "radicals_formed": "COc1c[c]ccn1 + [CH]1CC1", "bond_dissociation_enthalpy_kj_per_mol": 474.2}
{"bond": "C-H", "radicals_formed": "COc1cc(C2[CH]C2)ccn1 + [H]", "bond_dissociation_enthalpy_kj_per_mol": 456.9}
{"bond": "C-H", "radicals_formed": "COc1cc(C2CC2)c[c]n1 + [H]", "bond_dissociation_enthalpy_kj_per_mol": 452.0}
{"bond": "C-O", "radicals_formed": "C[O] + [c]1cc(C2CC2)ccn1", "bond_dissociation_enthalpy_kj_per_mol": 437.2}
{"bond": "C-H", "radicals_formed": "COc1cc([C]2CC2)ccn1 + [H]", "bond_dissociation_enthalpy_kj_per_mol": 415.5}
{"bond": "C-H", "radicals_formed": "[CH2]Oc1cc(C2CC2)ccn1 + [H]", "bond_dissociation_enthalpy_kj_per_mol": 411.2}
{"bond": "C-O", "radicals_formed": "[CH3] + [O]c1cc(C2CC2)ccn1", "bond_dissociation_enthalpy_kj_per_mol": 307.6}

COc1cc(CN)ccn1:

{"bond": "C-H", "radicals_formed": "COc1cc(CN)[c]cn1 + [H]", "bond_dissociation_enthalpy_kj_per_mol": 479.0}
{"bond": "C-H", "radicals_formed": "COc1[c]c(CN)ccn1 + [H]", "bond_dissociation_enthalpy_kj_per_mol": 478.4}
{"bond": "C-H", "radicals_formed": "COc1cc(CN)c[c]n1 + [H]", "bond_dissociation_enthalpy_kj_per_mol": 451.8}
{"bond": "C-O", "radicals_formed": "C[O] + NCc1c[c]ncc1", "bond_dissociation_enthalpy_kj_per_mol": 436.7}
{"bond": "N-H", "radicals_formed": "COc1cc(C[NH])ccn1 + [H]", "bond_dissociation_enthalpy_kj_per_mol": 419.1}
{"bond": "C-H", "radicals_formed": "[CH2]Oc1cc(CN)ccn1 + [H]", "bond_dissociation_enthalpy_kj_per_mol": 411.2}
{"bond": "C-C", "radicals_formed": "COc1c[c]ccn1 + [CH2]N", "bond_dissociation_enthalpy_kj_per_mol": 399.3}
{"bond": "C-H", "radicals_formed": "COc1cc([CH]N)ccn1 + [H]", "bond_dissociation_enthalpy_kj_per_mol": 332.6}
{"bond": "C-N", "radicals_formed": "[CH2]c1ccnc(OC)c1 + [NH2]", "bond_dissociation_enthalpy_kj_per_mol": 311.8}
{"bond": "C-O", "radicals_formed": "[CH3] + NCc1ccnc([O])c1", "bond_dissociation_enthalpy_kj_per_mol": 305.6}

COc1cc(CO)ccn1:

{"bond": "C-H", "radicals_formed": "COc1[c]c(CO)ccn1 + [H]", "bond_dissociation_enthalpy_kj_per_mol": 479.9}
{"bond": "C-H", "radicals_formed": "COc1cc(CO)[c]cn1 + [H]", "bond_dissociation_enthalpy_kj_per_mol": 479.4}
{"bond": "C-H", "radicals_formed": "COc1cc(CO)c[c]n1 + [H]", "bond_dissociation_enthalpy_kj_per_mol": 452.3}
{"bond": "O-H", "radicals_formed": "COc1cc(C[O])ccn1 + [H]", "bond_dissociation_enthalpy_kj_per_mol": 439.6}
{"bond": "C-O", "radicals_formed": "C[O] + OCc1c[c]ncc1", "bond_dissociation_enthalpy_kj_per_mol": 438.0}
{"bond": "C-C", "radicals_formed": "COc1c[c]ccn1 + [CH2]O", "bond_dissociation_enthalpy_kj_per_mol": 414.8}
{"bond": "C-H", "radicals_formed": "[CH2]Oc1cc(CO)ccn1 + [H]", "bond_dissociation_enthalpy_kj_per_mol": 411.6}
{"bond": "C-H", "radicals_formed": "COc1cc([CH]O)ccn1 + [H]", "bond_dissociation_enthalpy_kj_per_mol": 347.6}
{"bond": "C-O", "radicals_formed": "[CH2]c1ccnc(OC)c1 + [OH]", "bond_dissociation_enthalpy_kj_per_mol": 345.1}
{"bond": "C-O", "radicals_formed": "[CH3] + [O]c1cc(CO)ccn1", "bond_dissociation_enthalpy_kj_per_mol": 308.9}

COc1cc(Cc2ccccc2)ccn1:

{"bond": "C-H", "radicals_formed": "COc1cc(Cc2ccccc2)[c]cn1 + [H]", "bond_dissociation_enthalpy_kj_per_mol": 480.8}
{"bond": "C-H", "radicals_formed": "COc1[c]c(Cc2ccccc2)ccn1 + [H]", "bond_dissociation_enthalpy_kj_per_mol": 479.6}
{"bond": "C-H", "radicals_formed": "COc1cc(Cc2cc[c]cc2)ccn1 + [H]", "bond_dissociation_enthalpy_kj_per_mol": 472.5}
{"bond": "C-H", "radicals_formed": "COc1cc(Cc2[c]cccc2)ccn1 + [H]", "bond_dissociation_enthalpy_kj_per_mol": 471.2}
{"bond": "C-H", "radicals_formed": "COc1cc(Cc2c[c]ccc2)ccn1 + [H]", "bond_dissociation_enthalpy_kj_per_mol": 471.0}
{"bond": "C-H", "radicals_formed": "COc1cc(Cc2ccccc2)c[c]n1 + [H]", "bond_dissociation_enthalpy_kj_per_mol": 452.6}
{"bond": "C-O", "radicals_formed": "C[O] + [c]1cc(Cc2ccccc2)ccn1", "bond_dissociation_enthalpy_kj_per_mol": 437.3}
{"bond": "C-H", "radicals_formed": "[CH2]Oc1cc(Cc2ccccc2)ccn1 + [H]", "bond_dissociation_enthalpy_kj_per_mol": 411.4}
{"bond": "C-C", "radicals_formed": "[CH2]c1ccnc(OC)c1 + [c]1ccccc1", "bond_dissociation_enthalpy_kj_per_mol": 385.1}
{"bond": "C-C", "radicals_formed": "COc1c[c]ccn1 + [CH2]c1ccccc1", "bond_dissociation_enthalpy_kj_per_mol": 380.9}
{"bond": "C-H", "radicals_formed": "COc1cc([CH]c2ccccc2)ccn1 + [H]", "bond_dissociation_enthalpy_kj_per_mol": 350.5}
{"bond": "C-O", "radicals_formed": "[CH3] + [O]c1cc(Cc2ccccc2)ccn1", "bond_dissociation_enthalpy_kj_per_mol": 307.1}

COc1cc(N(C)C)ccn1:

{"bond": "C-H", "radicals_formed": "COc1[c]c(N(C)C)ccn1 + [H]", "bond_dissociation_enthalpy_kj_per_mol": 476.1}
{"bond": "C-H", "radicals_formed": "COc1cc(N(C)C)[c]cn1 + [H]", "bond_dissociation_enthalpy_kj_per_mol": 473.4}
{"bond": "C-H", "radicals_formed": "COc1cc(N(C)C)c[c]n1 + [H]", "bond_dissociation_enthalpy_kj_per_mol": 450.9}
{"bond": "C-O", "radicals_formed": "C[O] + CN(C)c1c[c]ncc1", "bond_dissociation_enthalpy_kj_per_mol": 436.6}
{"bond": "C-H", "radicals_formed": "[CH2]Oc1cc(N(C)C)ccn1 + [H]", "bond_dissociation_enthalpy_kj_per_mol": 410.3}
{"bond": "C-N", "radicals_formed": "COc1c[c]ccn1 + C[N]C", "bond_dissociation_enthalpy_kj_per_mol": 407.0}
{"bond": "C-H", "radicals_formed": "[CH2]N(C)c1ccnc(OC)c1 + [H]", "bond_dissociation_enthalpy_kj_per_mol": 380.0}
{"bond": "C-N", "radicals_formed": "C[N]c1ccnc(OC)c1 + [CH3]", "bond_dissociation_enthalpy_kj_per_mol": 314.1}
{"bond": "C-O", "radicals_formed": "[CH3] + CN(C)c1ccnc([O])c1", "bond_dissociation_enthalpy_kj_per_mol": 308.7}

COc1cc(O)ccn1:

{"bond": "C-H", "radicals_formed": "COc1[c]c(O)ccn1 + [H]", "bond_dissociation_enthalpy_kj_per_mol": 483.1}
{"bond": "C-H", "radicals_formed": "COc1cc(O)[c]cn1 + [H]", "bond_dissociation_enthalpy_kj_per_mol": 483.1}
{"bond": "C-O", "radicals_formed": "COc1c[c]ccn1 + [OH]", "bond_dissociation_enthalpy_kj_per_mol": 472.6}
{"bond": "C-H", "radicals_formed": "COc1cc(O)c[c]n1 + [H]", "bond_dissociation_enthalpy_kj_per_mol": 452.8}
{"bond": "C-O", "radicals_formed": "C[O] + Oc1c[c]ncc1", "bond_dissociation_enthalpy_kj_per_mol": 438.0}
{"bond": "C-H", "radicals_formed": "[CH2]Oc1cc(O)ccn1 + [H]", "bond_dissociation_enthalpy_kj_per_mol": 412.3}
{"bond": "O-H", "radicals_formed": "COc1cc([O])ccn1 + [H]", "bond_dissociation_enthalpy_kj_per_mol": 398.9}
{"bond": "C-O", "radicals_formed": "[CH3] + [O]c1cc(O)ccn1", "bond_dissociation_enthalpy_kj_per_mol": 311.0}